Reaction thermochemistry (calculated, isolated molecules, 298.15 K, from a machine-learned potential, ±4 kJ/mol)

reaction: type; ΔH (kJ/mol); Gibbs energy of reaction (kJ/mol)
- CC(C)(C)CNC(=O)c1cccc(S(C)(=O)=O)c1 + O[N+](=O)[O-] (nitric acid) → CC(C)(C)CNC(=O)c1cc([N+](=O)[O-])cc(S(C)(=O)=O)c1 + O (water): nitration of the aromatic ring with nitric acid; -113.4; -106.5
- CC(C)(C)CNC(=O)c1cccc([N+](=O)[O-])c1 + ClCl (chlorine) → CC(C)(CCl)CNC(=O)c1cccc([N+](=O)[O-])c1 + Cl (hydrogen chloride): chlorination of a saturated carbon; -123.7; -119.0
- CC(C)(C)c1cccc(C(=O)NCBr)c1 + O[N+](=O)[O-] (nitric acid) → CC(C)(C)c1cccc(C(=O)NCBr)c1[N+](=O)[O-] + O (water): nitration of the aromatic ring with nitric acid; -85.2; -76.9
- CC(C)(C)c1cccc(C(=O)NCC#N)c1 + ClCl (chlorine) → CC(C)(C)c1cc(C(=O)NCC#N)ccc1Cl + Cl (hydrogen chloride): chlorination of the aromatic ring; -107.3; -103.7
- CC(C)(C)c1cccc(C(=O)NCC(=O)O)c1 + ClCl (chlorine) → CC(C)(C)c1cc(C(=O)NCC(=O)O)ccc1Cl + Cl (hydrogen chloride): chlorination of the aromatic ring; -108.3; -104.7
- CC(C)(C)c1cccc(C(=O)NCC(F)(F)F)c1 + C (methane) → CCNC(=O)c1cccc(C(C)(C)C)c1 + FC(F)F (fluoroform): exchange of groups with methane; 30.1; 21.0